## Calculated bonds broken and formed (gas phase, 298.15 K, bond dissociation enthalpies in kcal/mol, from a machine-learned potential, ±0.5 kcal/mol)

NCc1cc(C=O)n[nH]1 + hydrogen peroxide, OO -> O=Cc1cc(CO)[nH]n1 + hydroxylamine, NO; broken C-N in NCc1cc(C=O)n[nH]1 75.4, O-O in hydrogen peroxide, OO 50.1; formed C-O in O=Cc1cc(CO)[nH]n1 81.9, N-O in hydroxylamine, NO 63.6; ΔH 125.5 - 145.5 = -20.0 kcal/mol

NCc1cc(CO)[nH]n1 + water, O -> OCO + NCc1cc[nH]n1; broken C-C in NCc1cc(CO)[nH]n1 106.5, O-H in water, O 118.6; formed C-O in OCO 98.7, C-H in NCc1cc[nH]n1 118.9; ΔH 225.1 - 217.6 = 7.5 kcal/mol